Geometry and vibrations, calculated (isolated molecules, Å, at the energy minimum):

C=C([SiH3])CO/C=C/CN, C6H13NOSi:

Harmonic vibrations (cm^-1): 36, 52, 82, 115, 145, 150, 168, 264, 291, 313, 344, 369, 422, 483, 612, 651, 654, 714, 751, 814, 853, 930, 942, 957, 963, 966, 970, 989, 1018, 1043, 1052, 1161, 1173, 1228, 1246, 1273, 1292, 1324, 1371, 1390, 1431, 1459, 1510, 1516, 1653, 1661, 1709, 2248, 2252, 2269, 2986, 2998, 3048, 3059, 3120, 3192, 3200, 3212, 3499, 3590
Zero-point energy: 113.2 kcal/mol
Entropy at 298.15 K (vibrations below 60 cm^-1 counted as 60): 447.1 J/(mol K)
Rotational constants (GHz): 3.319, 0.482, 0.452

22
C=C([SiH3])CO/C=C/CN C6H13NOSi
C 0.477 1.584 3.140
C 0.937 1.215 1.940
Si 2.709 1.528 1.443
C 0.022 0.560 0.950
O 0.754 -0.476 0.308
C 0.091 -1.160 -0.657
C -1.172 -0.997 -1.056
C -1.757 -1.843 -2.141
N -2.204 -0.995 -3.248
H 1.103 2.102 3.854
H -0.546 1.384 3.442
H 3.297 2.441 2.444
H 2.755 2.161 0.110
H 3.496 0.284 1.405
H -0.866 0.145 1.436
H -0.305 1.282 0.194
H 0.733 -1.914 -1.095
H -1.813 -0.237 -0.631
H -2.636 -2.369 -1.765
H -1.027 -2.606 -2.434
H -1.407 -0.536 -3.670
H -2.642 -1.554 -3.968

C=C([SiH3])CO/C=C\CN, C6H13NOSi:

Harmonic vibrations (cm^-1): 4, 44, 51, 78, 134, 166, 172, 252, 280, 326, 334, 356, 484, 527, 606, 646, 673, 724, 751, 762, 858, 911, 938, 939, 954, 956, 966, 970, 979, 1038, 1076, 1128, 1153, 1180, 1238, 1261, 1307, 1327, 1380, 1397, 1450, 1459, 1501, 1518, 1655, 1656, 1725, 2250, 2255, 2263, 3017, 3025, 3063, 3096, 3118, 3165, 3201, 3211, 3499, 3587
Zero-point energy: 113.0 kcal/mol
Entropy at 298.15 K (vibrations below 60 cm^-1 counted as 60): 451.6 J/(mol K)
Rotational constants (GHz): 2.773, 0.586, 0.535

22
C=C([SiH3])CO/C=C\CN C6H13NOSi
C 0.386 -2.799 -1.850
C 0.647 -2.046 -0.775
Si 2.359 -1.378 -0.438
C -0.443 -1.716 0.208
O -0.395 -0.350 0.612
C -0.780 0.531 -0.359
C -0.843 1.844 -0.142
C -0.529 2.510 1.158
N -1.643 3.384 1.541
H -0.615 -3.164 -2.056
H 1.161 -3.082 -2.550
H 2.409 0.081 -0.640
H 3.295 -2.035 -1.371
H 2.746 -1.680 0.954
H -1.430 -1.956 -0.201
H -0.304 -2.281 1.129
H -1.022 0.093 -1.320
H -1.163 2.471 -0.962
H 0.352 3.143 1.039
H -0.286 1.749 1.905
H -1.432 3.857 2.410
H -2.469 2.823 1.707

O=C(N[C@H]1C[C@H]2CCCC[C@H]2CCCN1)C1CCC1, C16H28N2O:

Harmonic vibrations (cm^-1): 17, 39, 49, 74, 108, 130, 142, 158, 184, 204, 221, 240, 253, 270, 294, 299, 331, 352, 384, 404, 422, 451, 473, 493, 533, 551, 618, 625, 657, 706, 745, 756, 779, 792, 806, 832, 852, 859, 876, 883, 899, 903, 923, 937, 944, 956, 964, 976, 997, 1015, 1016, 1044, 1052, 1060, 1085, 1089, 1092, 1107, 1117, 1120, 1125, 1160, 1180, 1184, 1189, 1205, 1219, 1236, 1240, 1252, 1258, 1265, 1267, 1283, 1284, 1291, 1295, 1309, 1313, 1337, 1344, 1356, 1369, 1377, 1383, 1388, 1389, 1392, 1396, 1405, 1412, 1422, 1426, 1471, 1479, 1482, 1483, 1485, 1491, 1494, 1499, 1505, 1506, 1508, 1514, 1543, 1719, 2992, 2994, 3008, 3011, 3015, 3016, 3018, 3021, 3024, 3052, 3053, 3059, 3059, 3060, 3062, 3068, 3068, 3072, 3074, 3077, 3078, 3083, 3090, 3115, 3138, 3151, 3552, 3635
Zero-point energy: 270.1 kcal/mol
Entropy at 298.15 K (vibrations below 60 cm^-1 counted as 60): 563.9 J/(mol K)
Rotational constants (GHz): 1.005, 0.164, 0.153

47
O=C(N[C@H]1C[C@H]2CCCC[C@H]2CCCN1)C1CCC1 C16H28N2O
O -0.030 -2.642 2.307
C -0.983 -1.873 2.263
N -1.185 -1.048 1.207
C -0.205 -0.955 0.114
C -0.814 -0.045 -0.941
C -0.055 0.124 -2.256
C -0.923 0.973 -3.192
C -0.275 1.210 -4.550
C 1.101 1.839 -4.381
C 1.969 0.952 -3.499
C 1.363 0.711 -2.113
C 1.414 1.978 -1.234
C 2.014 1.742 0.153
C 1.224 0.821 1.079
N 1.104 -0.541 0.559
C -1.967 -1.725 3.398
C -1.956 -2.930 4.363
C -0.956 -2.173 5.263
C -1.350 -0.865 4.542
H -1.954 -0.403 1.238
H -0.086 -1.963 -0.287
H -0.985 0.942 -0.499
H -1.804 -0.447 -1.174
H 0.054 -0.866 -2.715
H -1.896 0.491 -3.315
H -1.115 1.942 -2.717
H -0.918 1.841 -5.167
H -0.170 0.254 -5.073
H 1.576 1.990 -5.352
H 0.993 2.828 -3.924
H 2.100 -0.013 -4.000
H 2.966 1.382 -3.381
H 1.973 -0.043 -1.620
H 0.424 2.432 -1.131
H 2.026 2.733 -1.734
H 3.014 1.317 0.031
H 2.136 2.704 0.657
H 1.740 0.782 2.040
H 0.239 1.255 1.286
H 1.413 -1.219 1.242
H -2.937 -1.398 3.022
H -1.623 -3.874 3.940
H -2.925 -3.055 4.842
H 0.066 -2.460 5.034
H -1.117 -2.212 6.338
H -0.555 -0.176 4.262
H -2.125 -0.319 5.077